**Conformers, computed (isolated molecules, atoms numbered as in the SMILES, hydrogens last, ±0.4 kJ/mol)**

**COC[SiH2]CC(C)=O**

| conformer | shape | energy above the lowest (kJ/mol) |
| --- | --- | --- |
| 1 | C1-O2-C3-Si4 -159°; O2-C3-Si4-C5 71°; C3-Si4-C5-C6 -32°; Si4-C5-C6-C7 -87° | 0.00 |
| 2 | C1-O2-C3-Si4 -178°; O2-C3-Si4-C5 42°; C3-Si4-C5-C6 38°; Si4-C5-C6-C7 -130° | 1.55 |
| 3 | C1-O2-C3-Si4 -172°; O2-C3-Si4-C5 62°; C3-Si4-C5-C6 70°; Si4-C5-C6-C7 100° | 1.68 |
| 4 | C1-O2-C3-Si4 178°; O2-C3-Si4-C5 180°; C3-Si4-C5-C6 62°; Si4-C5-C6-C7 97° | 4.12 |
| 5 | C1-O2-C3-Si4 179°; O2-C3-Si4-C5 54°; C3-Si4-C5-C6 -174°; Si4-C5-C6-C7 92° | 4.37 |

**COC[SiH2]CCC(=O)O**

| conformer | shape | energy above the lowest (kJ/mol) |
| --- | --- | --- |
| 1 | C1-O2-C3-Si4 -177°; O2-C3-Si4-C5 -47°; C3-Si4-C5-C6 -25°; Si4-C5-C6-C7 -58°; C5-C6-C7-O8 16° | 0.00 |
| 2 | C1-O2-C3-Si4 178°; O2-C3-Si4-C5 58°; C3-Si4-C5-C6 -68°; Si4-C5-C6-C7 179°; C5-C6-C7-O8 -4° | 1.10 |
| 3 | C1-O2-C3-Si4 -178°; O2-C3-Si4-C5 -56°; C3-Si4-C5-C6 73°; Si4-C5-C6-C7 74°; C5-C6-C7-O8 10° | 2.75 |
| 4 | C1-O2-C3-Si4 -180°; O2-C3-Si4-C5 59°; C3-Si4-C5-C6 179°; Si4-C5-C6-C7 -178°; C5-C6-C7-O8 5° | 4.01 |
| 5 | C1-O2-C3-Si4 180°; O2-C3-Si4-C5 -55°; C3-Si4-C5-C6 -173°; Si4-C5-C6-C7 74°; C5-C6-C7-O8 13° | 4.98 |

**COC[SiH2]CF**

| conformer | shape | energy above the lowest (kJ/mol) |
| --- | --- | --- |
| 1 | C1-O2-C3-Si4 178°; O2-C3-Si4-C5 -60°; C3-Si4-C5-F6 -61° | 0.00 |
| 2 | C1-O2-C3-Si4 -177°; O2-C3-Si4-C5 -177°; C3-Si4-C5-F6 -55° | 3.69 |
| 3 | C1-O2-C3-Si4 -87°; O2-C3-Si4-C5 -65°; C3-Si4-C5-F6 -62° | 7.99 |
| 4 | C1-O2-C3-Si4 180°; O2-C3-Si4-C5 66°; C3-Si4-C5-F6 -72° | 8.17 |
| 5 | C1-O2-C3-Si4 104°; O2-C3-Si4-C5 -54°; C3-Si4-C5-F6 -59° | 8.20 |

**COC[SiH2]CNC(C)=O**

| conformer | shape | energy above the lowest (kJ/mol) |
| --- | --- | --- |
| 1 | C1-O2-C3-Si4 179°; O2-C3-Si4-C5 55°; C3-Si4-C5-N6 -55°; Si4-C5-N6-C7 -154°; C5-N6-C7-C8 -177°; hydrogen bond N6-H···O2 2.13 Å | 0.00 |
| 2 | C1-O2-C3-Si4 169°; O2-C3-Si4-C5 -71°; C3-Si4-C5-N6 52°; Si4-C5-N6-C7 -83°; C5-N6-C7-C8 172° | 1.97 |
| 3 | C1-O2-C3-Si4 -169°; O2-C3-Si4-C5 70°; C3-Si4-C5-N6 -51°; Si4-C5-N6-C7 82°; C5-N6-C7-C8 -171° | 3.01 |
| 4 | C1-O2-C3-Si4 176°; O2-C3-Si4-C5 37°; C3-Si4-C5-N6 35°; Si4-C5-N6-C7 120°; C5-N6-C7-C8 -180°; hydrogen bond N6-H···O2 2.29 Å | 4.64 |
| 5 | C1-O2-C3-Si4 179°; O2-C3-Si4-C5 -54°; C3-Si4-C5-N6 -177°; Si4-C5-N6-C7 87°; C5-N6-C7-C8 -177° | 10.24 |

**COC[SiH2]C[S@@](C)=O**

| conformer | shape | energy above the lowest (kJ/mol) |
| --- | --- | --- |
| 1 | C1-O2-C3-Si4 175°; O2-C3-Si4-C5 -52°; C3-Si4-C5-S6 -76°; Si4-C5-S6-C7 -83° | 0.00 |
| 2 | C1-O2-C3-Si4 -175°; O2-C3-Si4-C5 55°; C3-Si4-C5-S6 80°; Si4-C5-S6-C7 -159° | 1.03 |
| 3 | C1-O2-C3-Si4 175°; O2-C3-Si4-C5 -53°; C3-Si4-C5-S6 -46°; Si4-C5-S6-C7 -157° | 3.20 |
| 4 | C1-O2-C3-Si4 -175°; O2-C3-Si4-C5 -159°; C3-Si4-C5-S6 -68°; Si4-C5-S6-C7 -82° | 3.86 |
| 5 | C1-O2-C3-Si4 174°; O2-C3-Si4-C5 166°; C3-Si4-C5-S6 70°; Si4-C5-S6-C7 -164° | 5.26 |

**COC[SiH2]Cc1ccc(C#N)cc1**

| conformer | shape | energy above the lowest (kJ/mol) |
| --- | --- | --- |
| 1 | C1-O2-C3-Si4 179°; O2-C3-Si4-C5 -52°; C3-Si4-C5-C6 -55°; Si4-C5-C6-C7 -87° | 0.00 |
| 2 | C1-O2-C3-Si4 178°; O2-C3-Si4-C5 -53°; C3-Si4-C5-C6 -54°; Si4-C5-C6-C7 91° | 0.01 |
| 3 | C1-O2-C3-Si4 -180°; O2-C3-Si4-C5 54°; C3-Si4-C5-C6 -179°; Si4-C5-C6-C7 -90° | 5.98 |
| 4 | C1-O2-C3-Si4 -82°; O2-C3-Si4-C5 -51°; C3-Si4-C5-C6 -57°; Si4-C5-C6-C7 87° | 8.03 |
| 5 | C1-O2-C3-Si4 -179°; O2-C3-Si4-C5 65°; C3-Si4-C5-C6 -64°; Si4-C5-C6-C7 97° | 9.00 |